Tautomeric equilibria, computed (isolated molecules, 298.15 K, machine-learned potential, ±1.7 kJ/mol):

{"tautomer_a": "C=C(C)CC(=O)CCC", "tautomer_b": "CCCC(=O)C=C(C)C", "delta_h_a_to_b_kj_per_mol": -9.9, "delta_g_a_to_b_kj_per_mol": -13.8, "b_at_equilibrium": ">99"}
{"tautomer_a": "C=C(C)CC(=O)CCC", "tautomer_b": "C=C(C)CC(O)=CCC", "delta_h_a_to_b_kj_per_mol": 41.5, "delta_g_a_to_b_kj_per_mol": 40.6, "b_at_equilibrium": "<1"}
{"tautomer_a": "C=C(C)CC(=O)CCC", "tautomer_b": "CCC=C(O)C=C(C)C", "delta_h_a_to_b_kj_per_mol": 38.3, "delta_g_a_to_b_kj_per_mol": 36.3, "b_at_equilibrium": "<1"}
{"tautomer_a": "C=C(C)CC(=O)CCC", "tautomer_b": "C=C(C)C=C(O)CCC", "delta_h_a_to_b_kj_per_mol": 30.6, "delta_g_a_to_b_kj_per_mol": 31.9, "b_at_equilibrium": "<1"}